## Calculated enthalpies of isomers of C6H6F3NO2S (gas phase, 298.15 K, from a machine-learned potential, ±0.2 kcal/mol)

| isomer | relative enthalpy (kcal/mol) |
| --- | --- |
| C=C[C@@H](S/C=C\[N+](=O)[O-])C(F)(F)F | 0.0 |
| C=C[C@@H](S/C=C/[N+](=O)[O-])C(F)(F)F | 1.0 |